**Vibrations, computed (isolated molecules, harmonic)**

**CS(=O)(=O)COC(=O)OCCO, C5H10O6S**

Harmonic vibrations (cm^-1): 50, 53, 78, 94, 127, 171, 189, 199, 231, 259, 326, 336, 376, 406, 457, 510, 510, 534, 606, 646, 702, 784, 794, 861, 896, 937, 956, 977, 1007, 1066, 1111, 1132, 1148, 1176, 1237, 1259, 1295, 1319, 1341, 1359, 1384, 1405, 1426, 1441, 1457, 1465, 1469, 1488, 1501, 1848, 3040, 3063, 3088, 3097, 3100, 3163, 3171, 3172, 3179, 3772
Zero-point energy: 106.1 kcal/mol
Entropy at 298.15 K (vibrations below 60 cm^-1 counted as 60): 471.3 J/(mol K)
Rotational constants (GHz): 1.272, 0.617, 0.494

**O=[N+]([O-])c1ccc(CBB(O)O)cc1, C7H9B2NO4**

Harmonic vibrations (cm^-1): 18, 33, 50, 69, 99, 132, 155, 230, 276, 346, 370, 384, 419, 449, 475, 501, 529, 568, 624, 639, 652, 677, 702, 759, 784, 831, 854, 863, 870, 879, 986, 1000, 1005, 1015, 1035, 1038, 1075, 1126, 1132, 1150, 1173, 1200, 1215, 1334, 1347, 1363, 1384, 1386, 1445, 1485, 1527, 1583, 1641, 1650, 2580, 3081, 3148, 3191, 3202, 3234, 3235, 3820, 3891
Zero-point energy: 105.7 kcal/mol
Entropy at 298.15 K (vibrations below 60 cm^-1 counted as 60): 482.9 J/(mol K)
Rotational constants (GHz): 1.375, 0.332, 0.305